## Computed reaction enthalpies from bond strengths (gas phase, 298.15 K, bond dissociation enthalpies in kcal/mol, machine-learned potential, ±0.5 kcal/mol)

C=Cc1coc(CC)n1 + CCl -> C=Cc1coc(C)n1 + CCCl
Broken: C-C in C=Cc1coc(CC)n1 112.2, C-Cl in CCl 83.6
Formed: C-C in C=Cc1coc(C)n1 113.6, C-Cl in CCCl 84.7
ΔH = 195.8 - 198.3 = -2.5 kcal/mol

C=Cc1coc(CN)n1 + OO -> C=C(O)c1coc(CN)n1 + O
Broken: C-H in C=Cc1coc(CN)n1 110.2, O-O in OO 50.1
Formed: C-O in C=C(O)c1coc(CN)n1 110.3, H-O in O 118.6
ΔH = 160.3 - 228.9 = -68.6 kcal/mol